Computed proton affinities of Nc1ccc(-c2cc[nH]n2)cc1 (gas phase, 298.15 K, from a machine-learned potential, ±2 kJ/mol):

ion formed,atom,proton affinity (kJ/mol)
Nc1ccc(-c2cc[nH][nH+]2)cc1,N,941.8
[NH3+]c1ccc(-c2cc[nH]n2)cc1,N,897.4